Enthalpies of isomers of C7H11N3O4 (computed, isolated molecules, 298.15 K, ±3 kJ/mol):

isomer,enthalpy above the lowest of these (kJ/mol)
C[C@H](CCO)Oc1cnn(C(=O)O)n1,0.0
COCCOCC(=O)Nc1ncno1,105.0
CC(=O)NN1CC[C@H]([N+](=O)[O-])CC1=O,168.9
CC(=O)N[C@H]1CCN([N+](=O)[O-])C(=O)C1,178.5
CC(C)[C@H](C)Oc1noc([N+](=O)[O-])n1,362.1